Distorted molecules, calculated positions (Å), relaxed positions (Å), forces (kcal/mol/Å, ±0.2) and work on the way back, half of force times distance (kcal/mol). Atoms in the order of the SMILES, hydrogens last

c1cc(-c2cc(C3CCC3)no2)ccn1

atom x y z x0 y0 z0 Fx Fy Fz work
C1 0.533 -4.181 -1.360 0.533 -4.181 -1.360 1.5 0.8 -1.9 0.0
C2 0.284 -2.922 -0.836 0.284 -2.922 -0.836 -2.1 8.6 4.2 0.0
C3 0.891 -1.813 -1.425 0.891 -1.813 -1.425 9.0 29.2 -6.9 0.0
C4 0.704 -0.391 -0.955 0.656 -0.472 -0.905 -79.3 -136.4 79.2 9.4
C5 -0.091 0.007 0.123 -0.091 0.007 0.123 23.3 14.3 -27.1 0.0
C6 0.119 1.413 0.079 0.119 1.413 0.079 -5.1 -8.6 4.9 0.0
C7 -0.449 2.455 0.966 -0.449 2.455 0.966 0.6 2.1 -0.2 0.0
C8 -0.299 2.289 2.501 -0.299 2.289 2.501 0.3 -0.2 -0.7 0.0
C9 -1.723 2.866 2.657 -1.723 2.866 2.657 0.2 -0.4 -0.1 0.0
C10 -1.983 2.492 1.182 -1.983 2.492 1.182 -0.4 -0.2 -0.6 0.0
N11 0.927 1.740 -0.900 0.927 1.740 -0.900 3.8 25.2 -0.5 0.0
O12 1.273 0.547 -1.531 1.273 0.547 -1.531 45.8 73.7 -46.8 0.0
C13 1.723 -2.034 -2.520 1.723 -2.034 -2.520 -1.3 -4.0 1.1 0.0
C14 1.905 -3.336 -2.967 1.905 -3.336 -2.967 0.8 -1.6 -1.3 0.0
N15 1.328 -4.405 -2.411 1.328 -4.405 -2.411 0.1 0.5 0.1 0.0
H16 0.072 -5.053 -0.918 0.072 -5.053 -0.918 -0.2 -0.1 0.3 0.0
H17 -0.372 -2.812 0.017 -0.372 -2.812 0.017 0.2 -0.3 -0.2 0.0
H18 -0.700 -0.550 0.812 -0.700 -0.550 0.812 2.3 -3.6 -3.6 0.0
H19 -0.082 3.429 0.648 -0.082 3.429 0.648 -0.2 0.3 0.4 0.0
H20 -0.267 1.234 2.773 -0.267 1.234 2.773 -0.1 0.2 0.0 0.0
H21 0.529 2.807 2.979 0.529 2.807 2.979 -0.1 -0.1 0.1 0.0
H22 -1.700 3.945 2.793 -1.700 3.945 2.793 0.1 0.3 0.0 0.0
H23 -2.368 2.425 3.413 -2.368 2.425 3.413 0.1 0.2 -0.2 0.0
H24 -2.557 3.179 0.563 -2.557 3.179 0.563 0.2 -0.2 0.2 0.0
H25 -2.410 1.493 1.095 -2.410 1.493 1.095 0.3 0.3 0.1 0.0
H26 2.217 -1.210 -3.012 2.217 -1.210 -3.012 0.4 0.2 -0.4 0.0
H27 2.545 -3.533 -3.817 2.545 -3.533 -3.817 0.0 -0.1 0.1 0.0

Sum of the work: 9.4 kcal/mol. Energy above the relaxed shape: 8.7 kcal/mol

COP(=O)(OC)OCCNC(C)=O

atom x y z x0 y0 z0 Fx Fy Fz work
C1 -0.794 0.359 1.991 -0.803 0.315 1.933 2.7 -111.8 6.3 2.3
O2 -0.226 1.308 1.233 -0.373 1.422 1.125 -24.6 115.2 -44.5 10.8
P3 0.737 1.310 0.020 0.801 1.277 0.080 144.5 -70.3 34.4 6.8
O4 1.605 0.004 0.411 1.599 0.063 0.272 -56.4 90.3 -57.7 6.8
O5 1.628 2.680 0.060 1.590 2.624 0.177 -6.5 -30.2 52.9 4.1
C6 2.641 2.849 1.252 2.560 2.753 1.227 -61.0 -111.9 -14.0 8.0
O7 0.209 1.605 -1.465 0.147 1.494 -1.326 -54.1 -59.4 49.8 8.4
C8 -1.163 0.773 -1.754 -1.063 0.834 -1.739 -14.7 82.6 10.6 1.9
C9 -0.843 -0.571 -2.266 -0.767 -0.521 -2.343 23.7 58.4 -103.1 6.3
N10 -0.313 -1.356 -1.323 -0.257 -1.465 -1.375 -153.9 -92.3 60.1 -0.8
C11 -1.145 -2.131 -0.470 -1.112 -2.139 -0.559 -85.9 74.1 -143.0 4.6
C12 -0.450 -2.985 0.376 -0.447 -3.005 0.480 47.8 -49.5 157.3 8.7
O13 -2.392 -2.085 -0.731 -2.326 -2.074 -0.683 67.3 -9.3 38.4 3.1
H14 0.063 -0.362 2.134 0.023 -0.369 2.103 -24.5 3.3 8.5 0.3
H15 -1.094 0.714 2.998 -1.150 0.733 2.872 -6.1 2.2 -24.0 1.7
H16 -1.574 -0.258 1.369 -1.622 -0.203 1.437 19.6 32.4 37.0 1.7
H17 3.070 3.707 0.949 3.073 3.691 1.052 31.2 69.2 -3.5 -0.7
H18 3.332 1.984 1.151 3.259 1.922 1.193 -8.5 15.5 0.6 -0.2
H19 2.145 2.732 2.260 2.059 2.783 2.193 7.5 18.1 -31.2 1.2
H20 -1.871 0.767 -0.822 -1.740 0.739 -0.890 37.6 3.3 -35.9 3.6
H21 -1.488 1.554 -2.498 -1.513 1.493 -2.477 -8.2 -32.3 14.6 1.2
H22 -0.128 -0.392 -3.123 -0.038 -0.413 -3.145 1.2 -2.6 25.1 -0.2
H23 -1.597 -1.016 -2.894 -1.690 -0.925 -2.755 -26.5 -5.4 15.6 2.1
H24 0.539 -1.431 -1.061 0.685 -1.327 -1.040 169.1 7.3 33.1 13.1
H25 -1.000 -3.010 1.400 -1.059 -3.012 1.377 7.4 -0.8 -37.8 0.2
H26 0.557 -2.570 0.827 0.560 -2.665 0.714 -34.9 -20.1 -41.5 3.2
H27 -0.438 -4.071 0.127 -0.394 -4.025 0.099 6.2 23.6 -8.2 0.8

Sum of the work: 99.2 kcal/mol. Energy above the relaxed shape: 104.9 kcal/mol

C#Cc1ncccc1-c1ccc(OC)cc1

atom x y z x0 y0 z0 Fx Fy Fz work
C1 -3.159 0.757 1.418 -3.154 0.786 1.418 -115.4 56.5 -57.6 0.5
C2 -2.209 0.336 1.913 -2.143 0.320 1.883 149.5 -72.8 57.2 4.7
C3 -0.985 -0.246 2.434 -0.942 -0.213 2.466 -3.3 -13.4 83.1 1.0
N4 -1.072 -0.584 3.813 -1.030 -0.536 3.767 -6.5 28.1 -71.3 2.2
C5 0.074 -0.994 4.358 0.065 -0.988 4.371 -112.1 -17.7 116.2 1.2
C6 1.164 -1.146 3.693 1.289 -1.135 3.728 209.5 -29.6 -7.2 12.8
C7 1.357 -0.742 2.373 1.368 -0.809 2.385 44.6 -44.8 61.5 2.1
C8 0.267 -0.388 1.765 0.238 -0.342 1.711 -108.7 50.0 -94.8 5.3
C9 0.343 -0.083 0.318 0.324 -0.003 0.276 57.5 74.6 -21.8 2.9
C10 -0.576 -0.439 -0.617 -0.597 -0.484 -0.647 -14.1 -26.2 -10.8 0.9
C11 -0.513 -0.191 -1.972 -0.483 -0.195 -2.005 79.7 56.7 -42.5 1.8
C12 0.584 0.594 -2.563 0.571 0.596 -2.452 -64.4 -62.3 207.5 11.9
O13 0.749 0.943 -3.734 0.775 0.943 -3.749 37.5 35.9 -125.1 1.4
C14 -0.137 0.493 -4.704 -0.158 0.457 -4.696 -39.5 -34.3 -13.1 1.0
C15 1.454 1.087 -1.564 1.506 1.087 -1.538 15.7 4.0 -3.4 0.4
C16 1.423 0.852 -0.213 1.381 0.785 -0.195 -72.2 -71.5 26.3 4.1
H17 -3.997 1.215 0.986 -4.044 1.195 1.011 -11.1 3.3 -4.4 0.2
H18 -0.027 -1.302 5.504 -0.044 -1.243 5.416 9.0 16.4 -60.7 3.1
H19 2.174 -1.526 4.246 2.150 -1.501 4.267 -61.6 19.0 -25.9 0.7
H20 2.263 -0.862 1.814 2.295 -0.927 1.840 9.1 -1.0 4.1 0.2
H21 -1.383 -1.086 -0.382 -1.418 -1.102 -0.312 -15.1 -8.8 16.1 0.9
H22 -1.194 -0.535 -2.667 -1.213 -0.593 -2.691 -39.1 -22.6 -17.5 1.2
H23 -1.152 0.890 -4.448 -1.164 0.816 -4.478 14.5 -9.3 -9.1 0.4
H24 0.177 0.892 -5.676 0.164 0.842 -5.657 -0.2 -5.4 10.7 0.2
H25 -0.204 -0.672 -4.734 -0.159 -0.634 -4.722 6.0 46.2 0.8 1.0
H26 2.248 1.675 -1.921 2.314 1.703 -1.904 22.1 21.2 -10.6 0.9
H27 2.099 1.233 0.533 2.105 1.181 0.506 8.7 7.8 -7.6 -0.1

Sum of the work: 63.0 kcal/mol. Energy above the relaxed shape: 62.8 kcal/mol

COc1ccc(/C=C\C=N\Cl)cc1

atom x y z x0 y0 z0 Fx Fy Fz work
C1 3.024 -1.931 -1.695 3.038 -1.941 -1.721 -49.5 -24.1 -20.3 0.0
O2 2.823 -0.538 -1.599 2.881 -0.541 -1.587 8.4 -6.0 8.4 0.3
C3 1.780 -0.134 -0.829 1.845 -0.109 -0.825 146.2 172.6 -103.0 6.7
C4 1.670 1.284 -0.681 1.707 1.277 -0.716 48.8 4.5 -55.9 1.9
C5 0.654 1.814 0.043 0.684 1.813 0.040 28.4 23.7 -11.7 0.4
C6 -0.221 0.973 0.662 -0.247 0.991 0.692 -85.8 -68.0 53.4 1.3
C7 -1.360 1.587 1.437 -1.326 1.603 1.474 -13.5 20.0 26.1 0.4
C8 -2.688 1.202 1.613 -2.605 1.192 1.566 122.5 -42.1 -82.4 7.2
C9 -3.170 0.072 0.777 -3.182 0.111 0.789 -63.8 54.9 80.7 1.9
N10 -4.381 -0.189 1.152 -4.377 -0.263 1.072 4.1 -54.3 -52.3 4.1
Cl11 -4.975 -1.641 -0.029 -4.947 -1.517 0.024 8.1 31.4 27.1 2.8
C12 -0.100 -0.483 0.621 -0.078 -0.389 0.595 78.5 154.3 -77.5 9.1
C13 0.984 -0.849 -0.240 0.956 -0.945 -0.156 -182.3 -246.2 158.2 21.0
H14 3.255 -2.494 -0.780 3.239 -2.409 -0.756 -3.5 15.3 2.1 0.7
H15 2.085 -2.409 -2.172 2.151 -2.395 -2.167 33.1 12.7 17.1 1.2
H16 3.827 -2.050 -2.374 3.889 -2.085 -2.379 17.7 -2.6 -14.2 0.6
H17 2.413 1.899 -1.310 2.417 1.911 -1.229 -29.2 -19.5 31.0 1.1
H18 0.603 2.892 0.153 0.588 2.888 0.121 -6.9 -3.3 0.2 0.1
H19 -1.055 2.519 1.994 -1.054 2.495 2.028 -8.3 -21.8 -13.4 0.0
H20 -3.295 1.724 2.232 -3.288 1.713 2.222 -43.9 29.3 37.8 -0.5
H21 -2.637 -0.330 -0.010 -2.613 -0.330 -0.026 23.0 -20.1 -31.7 0.5
H22 -0.692 -1.066 1.183 -0.738 -1.050 1.138 -40.3 -51.0 36.3 -0.3
H23 1.067 -1.997 -0.180 1.059 -2.018 -0.196 8.1 40.5 -16.1 -0.3

Sum of the work: 60.4 kcal/mol. Energy above the relaxed shape: 58.2 kcal/mol